## Electron affinities of radicals, computed (isolated molecules, 298.15 K, ±0.4 kcal/mol)

{"radical": "C=CC1CCN(C[O])C1", "anion": "C=CC1CCN(C[O-])C1", "electron_affinity_kcal_per_mol": 49.9}
{"radical": "CN(C[O])N=O", "anion": "CN(C[O-])N=O", "electron_affinity_kcal_per_mol": 65.8}